Electron affinities of radicals, calculated (isolated molecules, 298.15 K, from a machine-learned potential, ±2 kJ/mol)

radical,anion,electron affinity (kJ/mol)
[C]#CCCC(=O)NCB(O)O,[C-]#CCCC(=O)NCB(O)O,387.9
C#CC[CH]C(=O)NCB(O)O,C#CC[CH-]C(=O)NCB(O)O,208.2
C#CCCC(=O)[N]CB(O)O,C#CCCC(=O)[N-]CB(O)O,308.8
C#CCCC(=O)NCB([O])O,C#CCCC(=O)NCB([O-])O,360.2